**Geometry and vibrations, computed (isolated molecules, Å, at the energy minimum)**

c1nc(/N=N/[C@H]2CNC[C@H]3OCC[C@@H]32)n[nH]1, C9H14N6O:

Harmonic vibrations (cm^-1): 17, 36, 64, 75, 103, 142, 185, 228, 253, 289, 331, 375, 404, 435, 470, 499, 547, 559, 614, 630, 683, 692, 759, 769, 834, 843, 875, 888, 909, 948, 961, 992, 1000, 1009, 1018, 1036, 1050, 1111, 1114, 1128, 1143, 1166, 1170, 1178, 1182, 1195, 1231, 1250, 1285, 1295, 1305, 1312, 1318, 1338, 1358, 1368, 1371, 1375, 1397, 1418, 1423, 1460, 1480, 1489, 1497, 1504, 1505, 1534, 1551, 1576, 2930, 3019, 3031, 3044, 3045, 3047, 3060, 3098, 3105, 3111, 3126, 3268, 3523, 3673
Zero-point energy: 656 kJ/mol
Entropy at 298.15 K (vibrations below 60 cm^-1 counted as 60): 488.5 J/(mol K)
Rotational constants (GHz): 1.224, 0.249, 0.221

30
c1nc(/N=N/[C@H]2CNC[C@H]3OCC[C@@H]32)n[nH]1 C9H14N6O
C 0.393 -0.821 0.809
H 0.250 -0.376 3.505
H 0.507 -3.822 1.081
H -0.130 -2.341 -0.684
O 1.476 -2.362 2.139
C 1.475 -0.977 1.858
H 0.233 2.564 1.203
C 0.171 1.521 1.511
C 1.199 -0.087 3.048
N -2.772 1.113 -2.406
C 1.239 -3.039 0.891
H 2.166 -3.502 0.551
N -0.740 0.781 -0.618
N -0.380 1.181 -1.742
H -0.567 -1.011 1.300
N -1.165 1.804 -3.854
C -3.323 1.434 -3.553
H -2.482 2.155 -5.374
H -0.841 1.349 1.883
H 2.444 -0.684 1.422
C 0.724 -1.986 -0.113
C -1.453 1.358 -2.641
N 1.110 1.306 2.605
C 0.384 0.601 0.291
H 1.321 0.841 -0.221
H -4.370 1.385 -3.796
H 1.509 -1.699 -0.814
H 2.029 1.633 2.336
N -2.383 1.847 -4.424
H 1.976 -0.167 3.805

c1nc(/N=N/[C@H]2CNC[C@@H]3OCC[C@@H]23)n[nH]1, C9H14N6O:

Harmonic vibrations (cm^-1): 18, 36, 61, 77, 98, 144, 177, 213, 283, 311, 335, 372, 398, 432, 463, 505, 560, 578, 614, 683, 688, 745, 765, 775, 818, 830, 868, 876, 915, 923, 952, 975, 993, 1007, 1016, 1028, 1042, 1086, 1112, 1114, 1129, 1161, 1176, 1180, 1186, 1212, 1237, 1264, 1276, 1292, 1305, 1312, 1326, 1337, 1362, 1367, 1374, 1380, 1399, 1410, 1433, 1460, 1480, 1483, 1498, 1504, 1512, 1533, 1551, 1580, 2979, 3017, 3032, 3040, 3041, 3044, 3068, 3097, 3099, 3108, 3125, 3268, 3525, 3673
Zero-point energy: 656 kJ/mol
Entropy at 298.15 K (vibrations below 60 cm^-1 counted as 60): 487.2 J/(mol K)
Rotational constants (GHz): 1.012, 0.296, 0.268

30
c1nc(/N=N/[C@H]2CNC[C@@H]3OCC[C@@H]23)n[nH]1 C9H14N6O
C 1.047 2.585 -1.097
H -0.607 -2.026 -2.269
C -0.985 -1.469 -1.414
N 1.087 4.501 -1.875
H -0.225 5.375 -0.435
H -1.069 -0.421 -1.700
H 0.383 0.035 2.618
H -1.286 -1.533 3.077
N 1.360 1.211 -1.005
H 0.188 -2.661 -0.074
N 1.590 3.272 -2.088
H 1.328 5.256 -2.490
C -0.119 -1.614 -0.169
C -0.576 -1.725 2.275
C 1.132 -0.773 0.034
H 1.906 -1.010 -0.701
H -0.321 -2.788 2.296
N 0.232 3.296 -0.269
N 0.795 0.644 -0.051
O -2.244 -2.162 0.513
C -1.144 -1.369 0.921
C 0.285 4.498 -0.793
H -2.580 -2.990 -1.325
N 0.636 -0.940 2.518
H -1.427 -0.307 0.925
C 1.633 -1.062 1.464
H -3.158 -1.325 -1.148
H 2.016 -2.086 1.471
H 2.466 -0.400 1.701
C -2.343 -2.011 -0.912

c1nc(NC[C@H]2C[C@H]3[C@@H](CC[C@H]4CCC[C@@H]43)CO2)c[nH]1, C16H25N3O:

Harmonic vibrations (cm^-1): 24, 34, 37, 73, 87, 104, 130, 149, 180, 219, 241, 249, 301, 316, 323, 361, 381, 389, 441, 466, 480, 487, 505, 510, 537, 595, 630, 638, 655, 660, 720, 736, 771, 777, 806, 814, 846, 852, 870, 901, 917, 944, 948, 958, 961, 982, 986, 993, 1022, 1026, 1049, 1056, 1068, 1086, 1099, 1114, 1125, 1136, 1145, 1154, 1158, 1163, 1174, 1178, 1211, 1218, 1230, 1240, 1259, 1266, 1270, 1275, 1287, 1301, 1308, 1308, 1321, 1327, 1331, 1332, 1337, 1348, 1356, 1364, 1378, 1383, 1393, 1397, 1408, 1410, 1420, 1423, 1480, 1486, 1489, 1493, 1494, 1498, 1501, 1506, 1520, 1528, 1529, 1633, 2964, 2974, 2979, 2986, 2997, 3009, 3013, 3016, 3026, 3033, 3035, 3062, 3064, 3069, 3070, 3076, 3087, 3088, 3090, 3096, 3114, 3266, 3285, 3570, 3689
Zero-point energy: 1057 kJ/mol
Entropy at 298.15 K (vibrations below 60 cm^-1 counted as 60): 560.1 J/(mol K)
Rotational constants (GHz): 0.696, 0.150, 0.143

45
c1nc(NC[C@H]2C[C@H]3[C@@H](CC[C@H]4CCC[C@@H]43)CO2)c[nH]1 C16H25N3O
H 0.380 -2.278 -6.894
C -0.917 2.866 1.862
C 0.457 2.291 2.151
H -1.625 -2.556 -5.335
C -0.108 0.130 1.007
O -2.097 -1.366 -0.455
H -0.873 3.950 1.745
C 1.845 0.442 2.716
H 1.592 3.711 3.379
H -1.100 -3.029 0.009
C -1.490 2.218 0.599
H -2.503 2.581 0.411
H -0.881 2.516 -0.262
N -0.632 -2.505 -2.521
H -3.052 0.371 -0.771
H 0.447 2.707 4.257
H 2.541 -2.024 -5.612
C -0.838 -1.986 -0.173
C 1.166 2.711 3.434
C -0.032 -2.362 -3.765
C 1.571 -2.150 -5.165
H 2.265 1.296 4.691
H 0.565 0.417 0.187
H 3.233 1.986 3.408
C 0.078 -1.945 -1.386
C 0.420 0.770 2.276
H -2.163 0.401 1.521
H -1.408 0.342 -1.422
N 1.325 -2.191 -3.872
H 2.493 0.424 1.836
H -0.268 0.523 3.098
C -1.498 0.695 0.698
C -0.612 -2.417 -5.010
H 1.114 2.526 1.302
C 2.238 1.615 3.651
N 0.443 -2.283 -5.894
H 0.964 -2.545 -1.179
H 0.796 -1.830 1.212
H -1.577 2.661 2.712
C -0.194 -1.391 1.074
H 0.432 -0.928 -1.588
H -1.601 -2.221 -2.513
H 1.933 -0.527 3.204
C -2.032 0.049 -0.567
H -0.798 -1.668 1.942

c1nc(NC[C@H]2C[C@H]3[C@@H](CC[C@@H]4CCC[C@H]43)CO2)c[nH]1, C16H25N3O:

Harmonic vibrations (cm^-1): 24, 38, 44, 55, 67, 106, 123, 144, 159, 182, 230, 263, 285, 320, 333, 351, 367, 387, 438, 457, 463, 480, 502, 524, 587, 625, 633, 637, 651, 666, 732, 740, 772, 775, 785, 820, 828, 844, 851, 915, 918, 928, 945, 961, 966, 974, 991, 1000, 1022, 1032, 1040, 1054, 1085, 1090, 1104, 1118, 1126, 1137, 1144, 1146, 1155, 1171, 1182, 1187, 1202, 1223, 1239, 1245, 1263, 1269, 1271, 1280, 1284, 1293, 1304, 1319, 1320, 1328, 1332, 1335, 1342, 1345, 1357, 1366, 1373, 1389, 1393, 1400, 1402, 1408, 1419, 1424, 1470, 1486, 1489, 1494, 1500, 1501, 1506, 1511, 1522, 1527, 1545, 1635, 2970, 2978, 2986, 3000, 3007, 3017, 3024, 3029, 3033, 3039, 3040, 3047, 3063, 3064, 3074, 3079, 3082, 3086, 3094, 3095, 3114, 3264, 3288, 3571, 3690
Zero-point energy: 1057 kJ/mol
Entropy at 298.15 K (vibrations below 60 cm^-1 counted as 60): 566.7 J/(mol K)
Rotational constants (GHz): 0.820, 0.142, 0.135

45
c1nc(NC[C@H]2C[C@H]3[C@@H](CC[C@@H]4CCC[C@H]43)CO2)c[nH]1 C16H25N3O
H 1.232 2.405 1.299
C 0.280 -1.474 -0.762
N 2.258 5.666 -1.277
C 1.761 0.390 0.847
H 3.978 5.898 -2.516
C -3.347 -2.355 2.164
H -4.329 -1.886 2.190
H -0.716 0.335 -0.275
H 0.763 -1.181 1.905
H -3.199 -4.275 1.078
H 0.746 1.922 -0.323
C 1.794 4.611 -0.507
N 3.737 4.040 -1.510
C -1.814 -1.260 0.641
H -2.615 -0.764 0.079
C -2.232 -1.287 2.110
C 0.486 -0.264 1.380
H -0.108 -2.460 -2.648
H -2.562 -0.318 2.484
O 2.357 -0.368 -0.207
H -4.004 -2.996 0.184
H -1.431 -3.970 -1.458
H -1.050 -3.242 0.771
H 0.025 0.403 2.111
C -0.665 -1.970 -1.847
H 1.142 0.212 -1.798
C 1.473 -0.694 -1.273
H 0.890 4.672 0.068
C -3.186 -3.204 0.877
C 2.738 3.626 -0.666
C -1.715 -2.937 -1.252
H 2.524 0.391 1.626
C -0.477 -0.599 0.244
H 1.811 6.555 -1.395
H -3.263 -2.963 3.063
H -2.680 -2.776 -1.737
C 3.413 5.266 -1.854
H -1.386 -1.601 2.723
H 3.307 1.711 -0.638
C 1.549 1.836 0.421
H 0.689 -2.340 -0.230
H 2.068 -1.286 -1.968
H -1.163 -1.107 -2.297
C -1.872 -2.736 0.253
N 2.794 2.375 -0.076

c1nc(NC[C@H]2C[C@H]3COCC[C@@H]23)n[nH]1, C10H16N4O:

Harmonic vibrations (cm^-1): 24, 45, 53, 99, 134, 168, 234, 272, 311, 316, 370, 392, 433, 466, 474, 500, 549, 588, 627, 659, 681, 742, 771, 778, 810, 855, 869, 888, 929, 932, 961, 985, 993, 1019, 1038, 1050, 1064, 1090, 1095, 1129, 1141, 1156, 1165, 1178, 1192, 1222, 1232, 1245, 1265, 1269, 1284, 1297, 1311, 1331, 1342, 1349, 1364, 1374, 1389, 1399, 1416, 1424, 1464, 1480, 1490, 1495, 1496, 1504, 1510, 1571, 1617, 2975, 2979, 3035, 3051, 3057, 3060, 3064, 3072, 3088, 3089, 3105, 3109, 3120, 3269, 3614, 3692
Zero-point energy: 704 kJ/mol
Entropy at 298.15 K (vibrations below 60 cm^-1 counted as 60): 472.1 J/(mol K)
Rotational constants (GHz): 1.613, 0.286, 0.272

31
c1nc(NC[C@H]2C[C@H]3COCC[C@@H]23)n[nH]1 C10H16N4O
N 2.015 -3.546 -2.002
H -0.214 -0.814 2.856
H -3.503 1.279 1.426
H -2.621 2.577 -0.287
N 1.825 -1.638 -3.040
C -0.563 1.910 -0.147
C 1.881 -2.946 -3.188
H -1.401 0.028 -0.804
O -1.971 2.624 1.672
H -1.471 3.852 0.155
C -0.266 -0.056 2.077
H 1.827 -3.482 -4.119
C -1.638 0.222 1.428
H 2.084 -4.522 -1.784
C -1.713 2.800 0.290
H 0.187 0.868 2.441
H 1.587 0.458 -1.703
H 0.305 2.207 0.444
H 2.353 -0.800 0.851
H 0.048 -1.470 0.464
H -2.216 -0.703 1.389
N 1.988 -0.249 -1.109
C 1.695 -0.120 0.310
C 0.254 -0.418 0.668
H -0.322 2.097 -1.195
C -2.524 1.344 1.919
C -0.902 0.435 0.075
H -2.679 1.279 2.996
H 1.967 0.892 0.606
N 2.049 -2.619 -1.001
C 1.940 -1.490 -1.687

c1nc(NC[C@H]2C[C@@H]3COCC[C@H]23)n[nH]1, C10H16N4O:

Harmonic vibrations (cm^-1): 25, 42, 55, 107, 140, 175, 220, 273, 316, 333, 365, 395, 411, 467, 473, 511, 534, 580, 646, 660, 694, 738, 775, 787, 815, 870, 878, 894, 938, 954, 965, 984, 992, 1015, 1022, 1032, 1076, 1086, 1095, 1120, 1142, 1155, 1166, 1185, 1190, 1223, 1238, 1248, 1260, 1269, 1287, 1298, 1309, 1336, 1342, 1354, 1356, 1377, 1389, 1401, 1414, 1425, 1465, 1480, 1486, 1492, 1496, 1502, 1513, 1570, 1614, 2978, 2980, 3018, 3031, 3047, 3050, 3074, 3078, 3080, 3100, 3102, 3108, 3110, 3268, 3609, 3692
Zero-point energy: 704 kJ/mol
Entropy at 298.15 K (vibrations below 60 cm^-1 counted as 60): 470.3 J/(mol K)
Rotational constants (GHz): 1.068, 0.397, 0.344

31
c1nc(NC[C@H]2C[C@@H]3COCC[C@H]23)n[nH]1 C10H16N4O
N 0.502 -3.780 0.160
H 1.182 0.160 1.830
C 0.730 1.710 -1.667
H 0.855 -0.173 -0.563
H -0.146 -0.980 -2.654
N -1.554 -1.412 -1.196
H 0.078 3.467 -0.391
C -0.796 0.945 1.421
H -1.475 1.646 1.911
C -0.900 -2.382 -0.481
H -2.330 -1.032 -0.679
N 0.328 -2.791 -0.764
H 2.242 1.481 0.374
H 2.231 3.237 0.583
H 1.361 -4.294 0.189
H -0.673 -4.614 1.725
C 0.440 2.441 -0.336
C 0.097 0.440 -1.053
C -0.622 1.354 -0.032
H 1.768 1.659 -1.997
N -1.505 -3.027 0.560
H 0.116 2.099 -2.480
C -0.764 -0.439 -1.936
C 1.612 2.343 0.632
H 0.374 0.867 3.237
C 0.528 0.975 2.166
H -1.240 -0.052 1.498
O 1.193 2.213 1.978
C -0.587 -3.898 0.926
H -1.581 1.660 -0.459
H -1.464 0.178 -2.502